Relaxed molecules, computed positions (bohr). Atoms in the order of the SMILES, hydrogens last

atom x y z
C1 1.950 -3.283 -10.066
C2 2.249 -2.653 -7.630
C3 0.230 -1.687 -6.061
C4 0.526 -1.030 -3.616
C5 -1.520 -0.067 -2.090
C6 -1.390 0.631 0.366
C7 0.848 0.538 1.939
C8 0.943 1.249 4.375
C9 -1.252 2.246 5.855
C10 -0.855 2.060 8.665
O11 1.073 1.482 9.718
O12 -2.981 2.674 9.932
H13 3.502 -3.998 -11.178
H14 0.136 -3.088 -10.987
H15 4.086 -2.864 -6.749
H16 -1.619 -1.491 -6.929
H17 2.380 -1.236 -2.769
H18 -3.328 0.108 -3.038
H19 -3.107 1.336 1.226
H20 2.580 -0.146 1.093
H21 2.713 1.122 5.388
H22 -1.587 4.246 5.449
H23 -3.015 1.283 5.401
H24 -2.570 2.558 11.706

Bonds of each atom but hydrogen, with their lengths:
C1: C2 2.534, H13 2.039, H14 2.044
C2: C1 2.534, C3 2.733, H15 2.048
C3: C2 2.733, C4 2.549, H16 2.052
C4: C3 2.549, C5 2.728, H17 2.049
C5: C4 2.728, C6 2.557, H18 2.049
C6: C5 2.557, C7 2.737, H19 2.046
C7: C6 2.737, C8 2.539, H20 2.045
C8: C7 2.539, C9 2.829, H21 2.043
C9: C8 2.829, C10 2.844, H22 2.068, H23 2.060
C10: C9 2.844, O11 2.272, O12 2.550
O11: C10 2.272
O12: C10 2.550, H24 1.825

Double bonds: C1=C2, C3=C4, C5=C6, C7=C8, C10=O11

SMILES: C=C/C=C/C=C\C=C/CC(=O)O


atom x y z
C1 3.901 -1.415 0.908
C2 1.426 -0.094 0.431
O3 -0.279 -1.945 -0.585
C4 -2.625 -1.251 -1.159
C5 -3.812 0.991 -0.976
C6 -2.836 3.334 -0.087
N7 -2.161 5.297 0.613
H8 4.657 -2.188 -0.839
H9 3.652 -2.947 2.254
H10 5.259 -0.077 1.677
H11 1.631 1.441 -0.926
H12 0.625 0.669 2.167
H13 -3.678 -2.840 -1.892
H14 -5.758 1.028 -1.586

Bonds of each atom but hydrogen, with their lengths:
C1: C2 2.846, H8 2.055, H9 2.054, H10 2.056
C2: C1 2.846, O3 2.714, H11 2.059, H12 2.059
O3: C2 2.714, C4 2.513
C4: O3 2.513, C5 2.543, H13 2.042
C5: C4 2.543, C6 2.689, H14 2.040
C6: C5 2.689, N7 2.191
N7: C6 2.191

Double bond: C4=C5
Triple bond: C6#N7

SMILES: CCO/C=C\C#N